## Computed reaction thermochemistry (isolated molecules, 298.15 K, ±0.02 eV)

reaction: type | ΔH (eV) | ΔG (eV)
CC(Br)C(O)Cl + hydrogen chloride, Cl = CC(Br)CO + chlorine, ClCl: reverse of the chlorination of a saturated carbon | 1.393 | 1.356
CC(C)C#N + methanol, CO = CC(C#N)CO + methane, C: reverse of the exchange of groups with methane | -0.251 | -0.166